Geometry (calculated, isolated molecules, Å, at the energy minimum)

**OC[C@@]1(CS[C@@H]2CCCN2)SC[C@@H](/C=N\O)[C@H](OC(F)(F)F)S1, C12H19F3N2O3S3**

Rotational constants (GHz): 0.219, 0.185, 0.151

42
OC[C@@]1(CS[C@@H]2CCCN2)SC[C@@H](/C=N\O)[C@H](OC(F)(F)F)S1
C 0.798 -1.544 -0.370
H 3.080 1.732 1.588
F -2.978 -0.165 2.617
H -2.572 2.304 -3.179
H 0.147 -0.864 -0.919
H 1.251 -2.235 -1.080
H -0.755 -2.898 0.121
H -0.458 1.706 -4.186
H 1.232 -3.129 2.389
H 1.102 -5.531 -0.596
C -0.725 -1.449 1.655
N 1.254 -4.462 0.919
C -1.074 2.953 -1.696
H -0.024 2.144 1.584
H 3.474 -0.457 2.502
C 1.340 0.504 1.463
F -3.500 -1.867 1.424
H 0.932 3.237 -2.484
F -3.663 0.115 0.591
C 0.013 -2.345 0.667
H -1.256 -2.068 2.380
O 3.211 0.278 3.065
N 0.373 1.190 -2.286
S 0.320 -0.404 2.681
C 0.874 -3.339 1.390
C 2.452 1.170 2.287
H -0.285 1.111 0.175
H -1.407 2.969 -0.661
C -1.823 1.882 -2.513
C -2.931 -0.655 1.378
O -1.689 -0.700 0.877
S 1.387 2.725 -0.276
C -0.709 1.161 -3.267
S 2.183 -0.598 0.294
H -1.216 3.954 -2.099
H -0.962 0.136 -3.532
O 0.774 -4.654 -0.388
H 1.271 0.899 -2.651
C 0.414 2.557 -1.795
H -2.319 1.179 -1.845
C 0.475 1.582 0.794
H 1.993 1.875 2.980

**C=CC/N=C(/C[S@@](C)=O)OC, C7H13NO2S**

Rotational constants (GHz): 1.387, 0.615, 0.472

24
C=CC/N=C(/C[S@@](C)=O)OC
C 1.691 2.150 -1.283
C -0.710 0.681 -1.588
H 0.871 2.837 -1.091
H -0.350 1.219 -2.462
H -3.151 1.341 1.102
H -1.283 -0.185 -1.909
C -0.193 -3.205 1.494
H 2.621 2.574 -0.922
H -2.803 -0.156 0.187
H -0.368 -4.096 2.078
O -1.174 2.968 -0.253
O 1.521 0.937 -0.544
C 0.952 -2.535 1.597
H 2.215 -1.457 0.262
H -1.526 0.590 1.187
H 1.720 -2.888 2.277
N 0.225 -0.873 -0.045
H 1.547 -0.490 1.545
H 1.786 1.939 -2.348
H -0.967 -2.870 0.820
S -1.919 1.816 -0.820
C 1.300 -1.290 0.839
C 0.390 0.212 -0.683
C -2.394 0.780 0.560